Isomers of C17H20N4O2S, calculated (gas phase, 298.15 K, machine-learned potential, ±0.015 eV)

isomer: relative enthalpy (eV)
- NS(=O)(=O)c1nc2ccccc2cc1/C=N\[C@H]1CC[C@H]2CNC[C@@H]21: 0.740
- NS(=O)(=O)c1nc2ccccc2cc1/C=N/[C@H]1CC[C@H]2CNC[C@@H]21: 0.462
- NS(=O)(=O)c1nc2ccccc2cc1/C=N/[C@H]1CC[C@H]2CNC[C@H]21: 0.049
- NS(=O)(=O)c1nc2ccccc2cc1/C=N/[C@H]1CC[C@@H]2CNC[C@@H]21: 0.000